## Conformers of NCC[C@H](O)CC(N)=O, computed (gas phase, atoms numbered as in the SMILES, hydrogens last, ±0.1 kcal/mol)

conformer: shape, relative energy (kcal/mol)
- 1: H10-N1-C2-C3 73°; N1-C2-C3-C4 64°; C2-C3-C4-O5 -64°; C3-C4-O5-H17 39°; C3-C4-C6-C7 54°; hydrogen bond O5-H···N1 1.91 Å; hydrogen bond N8-H···O5 2.08 Å, 0.00
- 2: H10-N1-C2-C3 -171°; N1-C2-C3-C4 64°; C2-C3-C4-O5 -65°; C3-C4-O5-H17 42°; C3-C4-C6-C7 -169°; hydrogen bond O5-H···N1 1.91 Å; hydrogen bond N8-H···O5 1.99 Å, 0.20
- 3: H10-N1-C2-C3 173°; N1-C2-C3-C4 -90°; C2-C3-C4-O5 -173°; C3-C4-O5-H17 -94°; C3-C4-C6-C7 65°; hydrogen bond O5-H···O9 1.97 Å; hydrogen bond N8-H···N1 2.21 Å, 2.16
- 4: H10-N1-C2-C3 77°; N1-C2-C3-C4 -56°; C2-C3-C4-O5 -52°; C3-C4-O5-H17 -176°; C3-C4-C6-C7 -177°; hydrogen bond O5-H···O9 1.96 Å, 2.60
- 5: H10-N1-C2-C3 -172°; N1-C2-C3-C4 65°; C2-C3-C4-O5 -66°; C3-C4-O5-H17 40°; C3-C4-C6-C7 -71°; hydrogen bond O5-H···N1 1.94 Å, 2.89